Tautomers (computed, gas phase, 298.15 K, from a machine-learned potential, ±3 kJ/mol)

tautomer A: tautomer B; ΔH (A to B) (kJ/mol); ΔG (A to B) (kJ/mol); B at equilibrium (%)
- CC(C)C(NC(=O)c1ccccc1)S(C)(=O)=O: CC(C)C(N=C(O)c1ccccc1)S(C)(=O)=O; 44; 48; <1